Electron affinities of radicals, computed (isolated molecules, 298.15 K, ±1.9 kJ/mol)

{"radical": "CC(CC[O])N(C)C", "anion": "CC(CC[O-])N(C)C", "electron_affinity_kj_per_mol": 180.2}
{"radical": "C[C](CF)C(N)=O", "anion": "C[C-](CF)C(N)=O", "electron_affinity_kj_per_mol": 181.1}
{"radical": "CC(CC[O])[N+](=O)[O-]", "anion": "CC(CC[O-])[N+](=O)[O-]", "electron_affinity_kj_per_mol": 235.8}
{"radical": "[CH2]S(=O)(=O)C(C)CCl", "anion": "[CH2-]S(=O)(=O)C(C)CCl", "electron_affinity_kj_per_mol": 250.9}
{"radical": "CC(CF)C([NH])=O", "anion": "CC(CF)C([NH-])=O", "electron_affinity_kj_per_mol": 300.1}